Isomers (calculated, gas phase, 298.15 K, machine-learned potential, ±0.3 kcal/mol):

C16H23N3O4S

isomer: relative enthalpy (kcal/mol)
C=C[C@]1(C)C[C@H](CC(=O)c2cccn2C=O)C[C@H](S(N)(=O)=O)[C@@H]1N: 1.3
C=C[C@]1(C)C[C@@H](CC(=O)c2cccn2C=O)C[C@H](S(N)(=O)=O)[C@@H]1N: 6.7
C=C[C@]1(C)C[C@H](CC(=O)c2cccn2C=O)C[C@H](S(N)(=O)=O)[C@H]1N: 0.0

C6H10N4O3

CON(/C=N\O)c1nc(CN)co1: 0.8
CON(/C=N/O)c1nc(CN)co1: 0.0

C16H20N2O5

CC(C)(C)c1cc(C(=O)[C@H]2CC[C@@H](C(=O)O)C2)nc([N+](=O)[O-])c1: 0.0
CC(C)(C)c1cc(C(=O)[C@H]2CC[C@H](C(=O)O)C2)nc([N+](=O)[O-])c1: 0.4

C5H8N2S

N#C[C@H]1NCCCS1: 13.4
CNc1cnsc1C: 9.9
CC(C)c1cnsn1: 0.0
NNCc1ccsc1: 29.7
CN(C)c1cnsc1: 17.2
NCCc1cncs1: 4.8

C8H14NO3P

COC[C@H]1C(=O)NC(=O)[C@@H]1P(C)C: 0.0
COC[C@H]1C(=O)NC(=O)[C@H]1P(C)C: 1.6

C8H7N5O3S2

CS(=O)(=O)c1ncc(/C(S)=N\O)c2nnncc12: 3.8
CS(=O)(=O)c1ncc(/C(S)=N/O)c2nnncc12: 0.0